**Reaction enthalpies from bond strengths, calculated (gas phase, 298.15 K, bond dissociation enthalpies in kJ/mol, machine-learned potential, ±2 kJ/mol)**

NN1CCOCC1 + CCl (chloromethane) -> CC1CN(N)CCO1 + Cl (hydrogen chloride)
Broken: C-H in NN1CCOCC1 405.4, C-Cl in CCl (chloromethane) 349.7
Formed: C-C in CC1CN(N)CCO1 374.6, H-Cl in Cl (hydrogen chloride) 431.1
ΔH = 755.1 - 805.7 = -50.6 kJ/mol

CC(Cl)P(C)C + [H][H] (hydrogen) -> CCCl (chloroethane) + CPC
Broken: C-P in CC(Cl)P(C)C 293.7, H-H in [H][H] (hydrogen) 435.4
Formed: C-H in CCCl (chloroethane) 407.4, P-H in CPC 335.3
ΔH = 729.1 - 742.7 = -13.6 kJ/mol

C=CCOC=CC#CC + [H][H] (hydrogen) -> C#CC (propyne) + C=CCOC=C
Broken: C-C in C=CCOC=CC#CC 581.0, H-H in [H][H] (hydrogen) 435.4
Formed: C-H in C#CC (propyne) 558.1, C-H in C=CCOC=C 472.4
ΔH = 1016.4 - 1030.5 = -14.1 kJ/mol

CCCNC(=O)CF + Br (hydrogen bromide) -> O=C(Br)CF + CCCN
Broken: C-N in CCCNC(=O)CF 420.2, Br-H in Br (hydrogen bromide) 364.7
Formed: C-Br in O=C(Br)CF 287.8, N-H in CCCN 415.7
ΔH = 784.9 - 703.5 = 81.4 kJ/mol